**Computed acidities (gas phase, 298.15 K, from a machine-learned potential, ±3 kJ/mol)**

**CC#CS(C)(=O)=O**

ion formed: atom | deprotonation enthalpy (kJ/mol)
[CH2-]S(=O)(=O)C#CC: C | 1513.4

**CN1CSCC(C=C(NS(=O)(=O)c2cnno2)c2nnco2)C1**

CN1CSCC(C=C([N-]S(=O)(=O)c2cnno2)c2nnco2)C1: N | 1325.5